**Computed bond lengths and angles (isolated molecules, atoms numbered as in the SMILES, hydrogens last)**

C/N=C(\N)CC(C)C

bond: length (Å)
C1-N2: 1.452
N2=C3: 1.278
C3-N4: 1.384
C3-C5: 1.501
C5-C6: 1.533
C6-C7: 1.523
C6-C8: 1.523

angle: value (degrees)
C1-N2-C3: 116.4
N2-C3-N4: 125.0
N2-C3-C5: 119.9
N4-C3-C5: 115.1
C3-C5-C6: 114.1
C5-C6-C7: 109.7
C5-C6-C8: 111.1
C7-C6-C8: 110.9

C/N=C(\N)CC(N)=O

bond: length (Å)
C1-N2: 1.452
N2=C3: 1.278
C3-N4: 1.375
C3-C5: 1.508
C5-C6: 1.515
C6-N7: 1.353
C6=O8: 1.221

angle: value (degrees)
C1-N2-C3: 115.9
N2-C3-N4: 126.9
N2-C3-C5: 118.3
N4-C3-C5: 114.7
C3-C5-C6: 111.8
C5-C6-N7: 115.7
C5-C6-O8: 121.9
N7-C6-O8: 122.3